Electron affinities of radicals (calculated, isolated molecules, 298.15 K, ±0.6 kcal/mol)

{"radical": "O=C1[CH]C(=O)N(c2ccco2)C(=O)N1", "anion": "O=c1[cH-]c(=O)n(-c2ccco2)c(=O)[nH]1", "electron_affinity_kcal_per_mol": 82.2}
{"radical": "O=C1CC(=O)N(c2ccco2)C(=O)[N]1", "anion": "O=C1CC(=O)N(c2ccco2)C(=O)[N-]1", "electron_affinity_kcal_per_mol": 101.4}